Conformers of C#CC[C@@H](c1nccc(N)c1P(C)C)[C@@H](Cl)[C@H](CC)n1ccnn1 (computed, isolated molecules, atoms numbered as in the SMILES, hydrogens last, machine-learned potential, ±0.1 kcal/mol)

conformer	shape	ΔE (kcal/mol)
1	C2-C3-C4-C5 54°; C3-C4-C5-N6 60°; C8-C9-N10-H31 -168°; C9-C11-P12-C13 40°; C3-C4-C15-Cl16 48°	0.00
2	C2-C3-C4-C5 -67°; C3-C4-C5-N6 89°; C8-C9-N10-H31 157°; C9-C11-P12-C13 -50°; C3-C4-C15-Cl16 57°	2.18
3	C2-C3-C4-C5 150°; C3-C4-C5-N6 74°; C8-C9-N10-H31 -165°; C9-C11-P12-C13 121°; C3-C4-C15-Cl16 54°	2.50
4	C2-C3-C4-C5 170°; C3-C4-C5-N6 60°; C8-C9-N10-H31 -157°; C9-C11-P12-C13 58°; C3-C4-C15-Cl16 166°	2.59
5	C2-C3-C4-C5 61°; C3-C4-C5-N6 66°; C8-C9-N10-H31 -155°; C9-C11-P12-C13 -171°; C3-C4-C15-Cl16 59°	3.16